# Conformers, calculated (gas phase, atoms numbered as in the SMILES, hydrogens last, ±0.4 kJ/mol)

## CS[C@@H]1CCC[C@H](C2CC2)O1

conformer: shape | ΔE (kJ/mol)
- 1: C1-S2-C3-C4 -176°; C6-C7-C8-C9 87°; S2 on C3 equatorial; C8 on C7 equatorial | 0.00
- 2: C1-S2-C3-C4 -175°; C6-C7-C8-C9 -157°; S2 on C3 equatorial; C8 on C7 equatorial | 0.60
- 3: C1-S2-C3-C4 63°; C6-C7-C8-C9 88°; S2 on C3 equatorial; C8 on C7 equatorial | 4.28
- 4: C1-S2-C3-C4 62°; C6-C7-C8-C9 -85°; S2 on C3 equatorial; C8 on C7 equatorial | 4.39
- 5: C1-S2-C3-C4 63°; C6-C7-C8-C9 -46°; S2 on C3 equatorial; C8 on C7 equatorial | 10.45

## CS[C@@H]1CCC[C@@H](C=O)O1

- 1: C1-S2-C3-C4 -175°; C6-C7-C8-O9 -38°; S2 on C3 axial; C8 on C7 equatorial | 0.00
- 2: C1-S2-C3-C4 -176°; C6-C7-C8-O9 124°; S2 on C3 axial; C8 on C7 equatorial | 8.13
- 3: C1-S2-C3-C4 -173°; C6-C7-C8-O9 126°; S2 on C3 equatorial; C8 on C7 axial | 12.08
- 4: C1-S2-C3-C4 61°; C6-C7-C8-O9 -26°; S2 on C3 equatorial; C8 on C7 axial | 12.94
- 5: C1-S2-C3-C4 -73°; C6-C7-C8-O9 -43°; S2 on C3 axial; C8 on C7 equatorial | 14.63

## CS[C@@H]1CCC[C@@H](CO)O1

- 1: C1-S2-C3-C4 180°; C6-C7-C8-O9 179°; C7-C8-O9-H24 -53°; S2 on C3 axial; C8 on C7 equatorial | 0.00
- 2: C1-S2-C3-C4 176°; C6-C7-C8-O9 -168°; C7-C8-O9-H24 -167°; S2 on C3 axial; C8 on C7 equatorial | 11.27
- 3: C1-S2-C3-C4 -75°; C6-C7-C8-O9 -178°; C7-C8-O9-H24 -49°; S2 on C3 axial; C8 on C7 equatorial | 13.74
- 4: C1-S2-C3-C4 -173°; C6-C7-C8-O9 62°; C7-C8-O9-H24 53° | 15.16
- 5: C1-S2-C3-C4 31°; C6-C7-C8-O9 -179°; C7-C8-O9-H24 -48°; S2 on C3 axial; C8 on C7 equatorial | 21.70

## CS[C@@H]1CCC[C@H](CO)O1

- 1: C1-S2-C3-C4 -173°; C6-C7-C8-O9 -179°; C7-C8-O9-H24 51°; S2 on C3 equatorial; C8 on C7 equatorial | 0.00
- 2: C1-S2-C3-C4 59°; C6-C7-C8-O9 -180°; C7-C8-O9-H24 49°; S2 on C3 equatorial; C8 on C7 equatorial | 2.50
- 3: C1-S2-C3-C4 -175°; C6-C7-C8-O9 63°; C7-C8-O9-H24 178°; S2 on C3 equatorial; C8 on C7 equatorial | 9.57
- 4: C1-S2-C3-C4 -174°; C6-C7-C8-O9 63°; C7-C8-O9-H24 73°; S2 on C3 equatorial; C8 on C7 equatorial | 10.43
- 5: C1-S2-C3-C4 -76°; C6-C7-C8-O9 179°; C7-C8-O9-H24 51°; S2 on C3 equatorial; C8 on C7 equatorial | 10.52

## CS[C@@H]1CCC[C@@H](N(C)C)O1

- 1: C1-S2-C3-C4 -177°; C6-C7-N8-C9 -169°; S2 on C3 axial; N8 on C7 equatorial | 0.00
- 2: C1-S2-C3-C4 -175°; C6-C7-N8-C9 -177°; S2 on C3 equatorial; N8 on C7 axial | 10.10
- 3: C1-S2-C3-C4 62°; C6-C7-N8-C9 -177°; S2 on C3 equatorial; N8 on C7 axial | 12.05
- 4: C1-S2-C3-C4 180°; C6-C7-N8-C9 54°; S2 on C3 axial; N8 on C7 equatorial | 12.07
- 5: C1-S2-C3-C4 -75°; C6-C7-N8-C9 64°; S2 on C3 axial; N8 on C7 equatorial | 13.44

## CS[C@@H]1CCC[C@H](N(C)C)O1

- 1: C1-S2-C3-C4 -175°; C6-C7-N8-C9 -62°; S2 on C3 equatorial; N8 on C7 equatorial | 0.00
- 2: C1-S2-C3-C4 63°; C6-C7-N8-C9 171°; S2 on C3 equatorial; N8 on C7 equatorial | 3.61
- 3: C1-S2-C3-C4 -74°; C6-C7-N8-C9 -63°; S2 on C3 equatorial; N8 on C7 equatorial | 11.56
- 4: C1-S2-C3-C4 -175°; C6-C7-N8-C9 -56°; S2 on C3 equatorial; N8 on C7 equatorial | 12.84
- 5: C1-S2-C3-C4 63°; C6-C7-N8-C9 177°; S2 on C3 equatorial; N8 on C7 equatorial | 13.43